Calculated positions (Å), relaxed molecules. Atoms in the order of the SMILES, hydrogens last

Positions:
C1 -1.66 2.05 -1.95
C2 -1.36 1.25 -0.73
O3 -0.54 1.54 0.11
O4 -2.11 0.14 -0.63
Si5 -1.92 -0.85 0.72
O6 -0.47 -1.54 0.79
C7 0.65 -1.11 1.57
C8 1.93 -1.35 0.79
C9 2.07 -0.46 -0.44
O10 2.27 0.90 -0.10
H11 -0.97 2.89 -2.02
H12 -1.58 1.42 -2.83
H13 -2.69 2.41 -1.90
H14 -2.92 -1.89 0.47
H15 -2.21 -0.05 1.92
H16 0.55 -0.05 1.82
H17 0.66 -1.69 2.49
H18 2.78 -1.16 1.45
H19 1.97 -2.40 0.50
H20 2.95 -0.77 -1.00
H21 1.20 -0.59 -1.09
H22 1.40 1.29 0.06

SMILES: CC(=O)O[SiH2]OCCCO

---

Positions:
C1 0.94 2.96 -1.57
O2 1.17 1.74 -2.26
C3 0.77 0.66 -1.57
C4 0.20 0.48 -0.33
C5 0.05 -0.92 -0.26
O6 -0.45 -1.73 0.72
C7 -0.95 -1.21 1.87
C8 -1.43 -2.32 2.75
O9 -0.99 -0.04 2.14
N10 0.49 -1.56 -1.33
N11 0.93 -0.55 -2.13
H12 1.49 2.98 -0.63
H13 1.29 3.75 -2.23
H14 -0.13 3.09 -1.38
H15 -0.07 1.22 0.40
H16 -2.20 -2.89 2.23
H17 -0.60 -3.00 2.96
H18 -1.82 -1.91 3.67
H19 1.32 -0.76 -3.03

SMILES: COc1cc(OC(C)=O)n[nH]1

---

Positions:
C1 -2.04 -1.05 1.69
S2 -1.73 -2.51 0.68
C3 0.04 -2.27 0.31
N4 0.37 -1.21 -0.61
C5 -0.14 -1.35 -1.95
C6 0.49 0.06 -0.09
C7 0.30 1.22 -0.75
C8 0.56 2.52 -0.11
C9 1.91 2.95 0.31
O10 0.95 2.49 1.27
H11 -1.95 -0.14 1.10
H12 -3.05 -1.14 2.07
H13 -1.34 -1.01 2.53
H14 0.36 -3.22 -0.11
H15 0.57 -2.09 1.25
H16 -0.10 -2.40 -2.24
H17 -1.17 -1.00 -2.04
H18 0.49 -0.78 -2.64
H19 0.80 0.10 0.94
H20 -0.05 1.24 -1.78
H21 -0.15 3.31 -0.34
H22 2.73 2.27 0.13
H23 2.15 4.00 0.37

SMILES: CSCN(C)/C=C/[C@@H]1CO1

---

Positions:
C1 1.25 -2.35 -0.22
S2 2.10 -0.84 -0.48
O3 2.21 -0.61 -1.88
O4 3.25 -0.81 0.36
O5 1.11 0.23 0.14
C6 0.00 0.71 -0.68
C7 -0.52 1.95 0.01
C8 -1.39 1.33 1.10
C9 -1.93 0.07 0.42
O10 -1.04 -0.21 -0.68
H11 0.30 -2.30 -0.75
H12 1.11 -2.49 0.85
H13 1.88 -3.13 -0.63
H14 0.37 0.83 -1.70
H15 -1.12 2.51 -0.71
H16 0.28 2.58 0.38
H17 -0.78 1.08 1.96
H18 -2.19 1.99 1.43
H19 -1.95 -0.79 1.08
H20 -2.92 0.22 0.00

SMILES: CS(=O)(=O)O[C@@H]1CCCO1